Proton affinities, calculated (isolated molecules, 298.15 K, machine-learned potential, ±2 kJ/mol)

C#Cc1nccn1CO:

| ion formed | atom | proton affinity (kJ/mol) |
| --- | --- | --- |
| C#Cc1[nH+]ccn1CO | N | 951.3 |

C#Cc1nccnc1N:

| ion formed | atom | proton affinity (kJ/mol) |
| --- | --- | --- |
| C#Cc1[nH+]ccnc1N | N | 914.8 |
| C#Cc1ncc[nH+]c1N | N | 902.0 |
| C#Cc1nccnc1[NH3+] | N | 841.2 |

C#Cc1ncnc(S)n1:

| ion formed | atom | proton affinity (kJ/mol) |
| --- | --- | --- |
| C#Cc1nc(S)nc[nH+]1 | N | 879.6 |
| C#Cc1ncnc(S)[nH+]1 | N | 863.7 |
| C#Cc1nc[nH+]c(S)n1 | N | 862.7 |
| C#Cc1ncnc([SH2+])n1 | S | 730.8 |

C#Cc1ncncc1S:

| ion formed | atom | proton affinity (kJ/mol) |
| --- | --- | --- |
| C#Cc1nc[nH+]cc1S | N | 893.7 |
| C#Cc1[nH+]cncc1S | N | 892.5 |
| C#Cc1ncncc1[SH2+] | S | 746.2 |

C#Cc1ncno1:

| ion formed | atom | proton affinity (kJ/mol) |
| --- | --- | --- |
| C#Cc1[nH+]cno1 | N | 828.0 |
| C#Cc1nc[nH+]o1 | N | 799.6 |

C#Cc1ncns1:

| ion formed | atom | proton affinity (kJ/mol) |
| --- | --- | --- |
| C#Cc1[nH+]cns1 | N | 864.3 |
| C#Cc1nc[nH+]s1 | N | 837.9 |

C#Cc1ncon1:

| ion formed | atom | proton affinity (kJ/mol) |
| --- | --- | --- |
| C#Cc1noc[nH+]1 | N | 818.3 |
| C#Cc1nco[nH+]1 | N | 800.8 |

C#Cc1nn(C)nc1S:

| ion formed | atom | proton affinity (kJ/mol) |
| --- | --- | --- |
| C#Cc1nn(C)[nH+]c1S | N | 853.9 |
| C#Cc1[nH+]n(C)nc1S | N | 851.2 |
| C#Cc1nn(C)nc1[SH2+] | S | 763.8 |

C#Cc1nnc(O)s1:

| ion formed | atom | proton affinity (kJ/mol) |
| --- | --- | --- |
| C#Cc1[nH+]nc(O)s1 | N | 886.7 |
| C#Cc1n[nH+]c(O)s1 | N | 872.6 |
| C#Cc1nnc([OH2+])s1 | O | 651.4 |

C#Cc1nnco1:

| ion formed | atom | proton affinity (kJ/mol) |
| --- | --- | --- |
| C#Cc1[nH+]nco1 | N | 854.3 |
| C#Cc1n[nH+]co1 | N | 845.8 |

C#Cc1nncs1:

| ion formed | atom | proton affinity (kJ/mol) |
| --- | --- | --- |
| C#Cc1[nH+]ncs1 | N | 882.0 |
| C#Cc1n[nH+]cs1 | N | 875.1 |

C#Cc1nnnn1CO:

| ion formed | atom | proton affinity (kJ/mol) |
| --- | --- | --- |
| C#Cc1[nH+]nnn1CO | N | 872.8 |
| C#Cc1n[nH+]nn1CO | N | 862.4 |
| C#Cc1nn[nH+]n1CO | N | 808.5 |
| C#Cc1nnnn1C[OH2+] | O | 701.0 |